Calculated heats of reaction (gas phase, 298.15 K, ±0.4 to 1.2 kcal/mol)

| reaction | type | ΔH (kcal/mol) |
| --- | --- | --- |
| COCNCF + chlorine, ClCl = COCNC(F)Cl + hydrogen chloride, Cl | chlorination of a saturated carbon | -30.0 |
| COCNCF + chlorine, ClCl = FCNCOCCl + hydrogen chloride, Cl | chlorination of a saturated carbon | -32.5 |
| CCOC(=O)C(O)C(C)=O + water, O = CC(=O)C(O)C(=O)O + ethanol, CCO | hydrolysis of the C(=O)-O bond | 2.5 |
| CCOC(=O)C(O)C(C)=O + chlorine, ClCl = CCOC(=O)C(O)(Cl)C(C)=O + hydrogen chloride, Cl | chlorination of a saturated carbon | -29.0 |
| CCOC(=O)C(O)C(C)=O + methanol, CO = CCOC(=O)C(O)C(C)(O)OC | addition of methanol to the carbonyl group | -11.8 |
| CCOC(=O)C(O)C(C)=O + chlorine, ClCl = CC(=O)C(O)C(=O)OC(C)Cl + hydrogen chloride, Cl | chlorination of a saturated carbon | -30.4 |
| CC(=O)CC(C[SiH3])OC(C)=O + water, O = CC(=O)CC(O)C[SiH3] + acetic acid, CC(=O)O | hydrolysis of the C(=O)-O bond | 1.1 |
| CC(=O)CC(C[SiH3])OC(C)=O + water, O = CC(=O)OC(C[SiH3])CC(C)(O)O | hydration of the carbonyl group | -6.6 |
| CC(=O)CC(C[SiH3])OC(C)=O + methane, C = CC(=O)OC(C)C[SiH3] + acetone, CC(C)=O | exchange of groups with methane | 2.2 |
| CC(=O)CC(C[SiH3])OC(C)=O + hydrogen cyanide, C#N = CC(=O)OC(C[SiH3])CC(C)(O)C#N | addition of hydrogen cyanide to the carbonyl group | -11.3 |
| Cc1nc(CC23CCCCC2CCc2nocc23)ccc1Cl + nitric acid, O[N+](=O)[O-] = Cc1nc(CC23CCCCC2CCc2noc([N+](=O)[O-])c23)ccc1Cl + water, O | nitration of the aromatic ring with nitric acid | -22.3 |
| Cc1nc(CC23CCCCC2CCc2nocc23)ccc1Cl + chlorine, ClCl = Cc1nc(CC23CCCCC2CC(Cl)c2nocc23)ccc1Cl + hydrogen chloride, Cl | chlorination of a saturated carbon | -28.7 |
| Cc1nc(CC23CCCCC2CCc2nocc23)ccc1Cl + chlorine, ClCl = Cc1nc(CC23CCCCC2CCc2nocc23)c(Cl)cc1Cl + hydrogen chloride, Cl | chlorination of the aromatic ring | -28.2 |
| Cc1nc(CC23CCCCC2CCc2nocc23)ccc1Cl + chlorine, ClCl = Cc1nc(CC23CCCCC2CCc2nocc23)cc(Cl)c1Cl + hydrogen chloride, Cl | chlorination of the aromatic ring | -27.5 |
| CC(C)(C)C1=CCCC1c1ccccc1 + chlorine, ClCl = CC(C)(C)C1=CC(Cl)CC1c1ccccc1 + hydrogen chloride, Cl | chlorination of a saturated carbon | -31.5 |
| CC(C)(C)C1=CCCC1c1ccccc1 + methane, C = ethane, CC + CC(C)C1=CCCC1c1ccccc1 | exchange of groups with methane | 3.4 |
| CC(C)(C)C1=CCCC1c1ccccc1 + hydrogen bromide, Br = CC(C)(C)C1(Br)CCCC1c1ccccc1 | addition of hydrogen bromide to the C=C bond | -12.0 |
| CC(C)(C)C1=CCCC1c1ccccc1 + chlorine, ClCl = CC(C)(C)C1=CCCC1c1ccccc1Cl + hydrogen chloride, Cl | chlorination of the aromatic ring | -29.9 |
| CSc1ccccc1[N+](=O)[O-] + hydrogen peroxide, OO = CS(=O)c1ccccc1[N+](=O)[O-] + water, O | oxidation of the sulfur atom with hydrogen peroxide | -53.9 |
| CSc1ccccc1[N+](=O)[O-] + chlorine, ClCl = O=[N+]([O-])c1ccccc1SCCl + hydrogen chloride, Cl | chlorination of a saturated carbon | -28.5 |
| CSc1ccccc1[N+](=O)[O-] + chlorine, ClCl = CSc1cc(Cl)ccc1[N+](=O)[O-] + hydrogen chloride, Cl | chlorination of the aromatic ring | -28.2 |
| CSc1ccccc1[N+](=O)[O-] + nitric acid, O[N+](=O)[O-] = CSc1cccc([N+](=O)[O-])c1[N+](=O)[O-] + water, O | nitration of the aromatic ring with nitric acid | -22.2 |
| O=C(O)c1ncccc1C1CC1 + chlorine, ClCl = O=C(O)c1nc(Cl)ccc1C1CC1 + hydrogen chloride, Cl | chlorination of the aromatic ring | -29.7 |
| O=C(O)c1ncccc1C1CC1 + nitric acid, O[N+](=O)[O-] = O=C(O)c1nccc([N+](=O)[O-])c1C1CC1 + water, O | nitration of the aromatic ring with nitric acid | -22.7 |
| O=C(O)c1ncccc1C1CC1 + methane, C = Cc1ncccc1C1CC1 + formic acid, O=CO | exchange of groups with methane | 7.7 |
| O=C(O)c1ncccc1C1CC1 + methanol, CO = COC(=O)c1ncccc1C1CC1 + water, O | esterification with methanol | -1.0 |
| CC(=O)c1ccc(C=O)[nH]1 + hydrogen cyanide, C#N = CC(O)(C#N)c1ccc(C=O)[nH]1 | addition of hydrogen cyanide to the carbonyl group | -4.6 |
| CC(=O)c1ccc(C=O)[nH]1 + nitric acid, O[N+](=O)[O-] = CC(=O)c1cc([N+](=O)[O-])c(C=O)[nH]1 + water, O | nitration of the aromatic ring with nitric acid | -26.6 |
| CC(=O)c1ccc(C=O)[nH]1 + methanol, CO = COC(O)c1ccc(C(C)=O)[nH]1 | addition of methanol to the carbonyl group | -7.6 |
| CC(=O)c1ccc(C=O)[nH]1 + hydrogen, [H][H] = CC(O)c1ccc(C=O)[nH]1 | hydrogenation of the C=O bond | -10.3 |
| ClC1CCCO1 + chlorine, ClCl = ClC1COC(Cl)C1 + hydrogen chloride, Cl | chlorination of a saturated carbon | -28.3 |
| ClC1CCCO1 = C1=COCC1 + hydrogen chloride, Cl | loss of hydrogen chloride | 16.7 |
| ClC1CCCO1 + chlorine, ClCl = ClC1CCC(Cl)O1 + hydrogen chloride, Cl | chlorination of a saturated carbon | -32.5 |
| ClC1CCCO1 + water, O = OC1CCCO1 + hydrogen chloride, Cl | exchange of chlorine for hydroxyl | 0.7 |
| CC(C)(C)COc1cccc(C=O)c1 + chlorine, ClCl = CC(C)(CCl)COc1cccc(C=O)c1 + hydrogen chloride, Cl | chlorination of a saturated carbon | -28.8 |
| CC(C)(C)COc1cccc(C=O)c1 + chlorine, ClCl = CC(C)(C)COc1cc(Cl)cc(C=O)c1 + hydrogen chloride, Cl | chlorination of the aromatic ring | -28.8 |
| CC(C)(C)COc1cccc(C=O)c1 + hydrogen, [H][H] = CC(C)(C)COc1cccc(CO)c1 | hydrogenation of the C=O bond | -13.3 |
| CC(C)(C)COc1cccc(C=O)c1 + nitric acid, O[N+](=O)[O-] = CC(C)(C)COc1cccc(C=O)c1[N+](=O)[O-] + water, O | nitration of the aromatic ring with nitric acid | -21.5 |
| COC(CC(N)=O)=NCc1ccc(C)cc1 + nitric acid, O[N+](=O)[O-] = COC(CC(N)=O)=NCc1ccc(C)cc1[N+](=O)[O-] + water, O | nitration of the aromatic ring with nitric acid | -28.9 |
| COC(CC(N)=O)=NCc1ccc(C)cc1 + chlorine, ClCl = COC(CC(N)=O)=NCc1ccc(C)cc1Cl + hydrogen chloride, Cl | chlorination of the aromatic ring | -29.8 |
| COC(CC(N)=O)=NCc1ccc(C)cc1 + chlorine, ClCl = COC(CC(N)=O)=NCc1ccc(C)c(Cl)c1 + hydrogen chloride, Cl | chlorination of the aromatic ring | -30.7 |
| COC(CC(N)=O)=NCc1ccc(C)cc1 + chlorine, ClCl = Cc1ccc(CN=C(CC(N)=O)OCCl)cc1 + hydrogen chloride, Cl | chlorination of a saturated carbon | -27.6 |
| CC(=O)CC(=O)OCBr + hydrogen chloride, Cl = CC(=O)CC(=O)OCCl + hydrogen bromide, Br | exchange of bromine for chlorine | 1.5 |
| CC(=O)CC(=O)OCBr + ammonia, N = CC(=O)CC(=O)OCN + hydrogen bromide, Br | exchange of bromine for amino | -2.4 |
| CC(=O)CC(=O)OCBr + hydrogen, [H][H] = CC(O)CC(=O)OCBr | hydrogenation of the C=O bond | -17.9 |
| CC(=O)CC(=O)OCBr + hydrogen cyanide, C#N = CC(O)(C#N)CC(=O)OCBr | addition of hydrogen cyanide to the carbonyl group | -11.3 |